Electron affinities of radicals (calculated, isolated molecules, 298.15 K, ±1.8 kJ/mol):

radical	anion	electron affinity (kJ/mol)
O=C1[CH]NC(=O)N1	O=c1[cH-][nH]c(=O)[nH]1	166
N#C[C](S)CC=O	N#C[C-](S)CC=O	215
N#CC(S)[CH]C=O	N#CC(S)[CH-]C=O	272
N#CC([S])CC=O	N#CC([S-])CC=O	302
O=C1C[N]C(=O)N1	O=C1C[N-]C(=O)N1	308
O=C1CNC(=O)[N]1	O=C1CNC(=O)[N-]1	384